Computed bond dissociation enthalpies (gas phase, 298.15 K, ±2 kJ/mol)

**NC(=O)C1CC(Cl)CCC1=O**

| bond | radicals formed | bond dissociation enthalpy (kJ/mol) |
| --- | --- | --- |
| C-C | N[C]=O + O=C1[CH]CC(Cl)CC1 | 334 |
| C-Cl | NC(=O)C1C[CH]CCC1=O + [Cl] (chlorine atom) | 358 |
| C-H | NC(=O)[C]1CC(Cl)CCC1=O + [H] (hydrogen atom) | 363 |
| C-H | NC(=O)C1CC(Cl)C[CH]C1=O + [H] (hydrogen atom) | 378 |
| C-H | NC(=O)C1C[C](Cl)CCC1=O + [H] (hydrogen atom) | 409 |
| C-H | NC(=O)C1[CH]C(Cl)CCC1=O + [H] (hydrogen atom) | 411 |
| C-H | NC(=O)C1CC(Cl)[CH]CC1=O + [H] (hydrogen atom) | 411 |
| C-N | [NH2] (amino radical) + O=[C]C1CC(Cl)CCC1=O | 426 |
| N-H | [NH]C(=O)C1CC(Cl)CCC1=O + [H] (hydrogen atom) | 474 |

**NC(=O)C1CC(F)CCC1=O**

| bond | radicals formed | bond dissociation enthalpy (kJ/mol) |
| --- | --- | --- |
| C-C | N[C]=O + O=C1[CH]CC(F)CC1 | 333 |
| C-H | NC(=O)[C]1CC(F)CCC1=O + [H] (hydrogen atom) | 362 |
| C-H | NC(=O)C1CC(F)C[CH]C1=O + [H] (hydrogen atom) | 384 |
| C-H | NC(=O)C1C[C](F)CCC1=O + [H] (hydrogen atom) | 418 |
| C-H | NC(=O)C1[CH]C(F)CCC1=O + [H] (hydrogen atom) | 419 |
| C-H | NC(=O)C1CC(F)[CH]CC1=O + [H] (hydrogen atom) | 420 |
| C-N | [NH2] (amino radical) + O=[C]C1CC(F)CCC1=O | 427 |
| N-H | [NH]C(=O)C1CC(F)CCC1=O + [H] (hydrogen atom) | 473 |
| C-F | NC(=O)C1C[CH]CCC1=O + [F] (fluorine atom) | 481 |

**NC(=O)C1CC(N)CCC1=O**

| bond | radicals formed | bond dissociation enthalpy (kJ/mol) |
| --- | --- | --- |
| C-C | N[C]=O + NC1C[CH]C(=O)CC1 | 335 |
| C-H | NC(=O)[C]1CC(N)CCC1=O + [H] (hydrogen atom) | 363 |
| C-N | NC(=O)C1C[CH]CCC1=O + [NH2] (amino radical) | 366 |
| C-H | NC(=O)C1CC(N)C[CH]C1=O + [H] (hydrogen atom) | 376 |
| C-H | N[C]1CCC(=O)C(C(N)=O)C1 + [H] (hydrogen atom) | 384 |
| C-H | NC(=O)C1[CH]C(N)CCC1=O + [H] (hydrogen atom) | 420 |
| C-H | NC(=O)C1CC(N)[CH]CC1=O + [H] (hydrogen atom) | 420 |
| C-N | [NH2] (amino radical) + NC1CCC(=O)C([C]=O)C1 | 425 |
| N-H | [NH]C1CCC(=O)C(C(N)=O)C1 + [H] (hydrogen atom) | 427 |
| N-H | [NH]C(=O)C1CC(N)CCC1=O + [H] (hydrogen atom) | 475 |

**NC(=O)C1CC(O)CCC1=O**

| bond | radicals formed | bond dissociation enthalpy (kJ/mol) |
| --- | --- | --- |
| C-C | N[C]=O + O=C1[CH]CC(O)CC1 | 337 |
| C-H | NC(=O)[C]1CC(O)CCC1=O + [H] (hydrogen atom) | 366 |
| C-H | NC(=O)C1CC(O)C[CH]C1=O + [H] (hydrogen atom) | 382 |
| C-H | NC(=O)C1C[C](O)CCC1=O + [H] (hydrogen atom) | 400 |
| C-O | NC(=O)C1C[CH]CCC1=O + [OH] (hydroxyl radical) | 405 |
| C-H | NC(=O)C1[CH]C(O)CCC1=O + [H] (hydrogen atom) | 411 |
| C-H | NC(=O)C1CC(O)[CH]CC1=O + [H] (hydrogen atom) | 411 |
| C-N | [NH2] (amino radical) + O=[C]C1CC(O)CCC1=O | 428 |
| O-H | NC(=O)C1CC([O])CCC1=O + [H] (hydrogen atom) | 450 |
| N-H | [NH]C(=O)C1CC(O)CCC1=O + [H] (hydrogen atom) | 477 |

**NC(=O)C1CC(S)CCC1=O**

| bond | radicals formed | bond dissociation enthalpy (kJ/mol) |
| --- | --- | --- |
| C-S | NC(=O)C1C[CH]CCC1=O + [SH] (sulfanyl radical) | 312 |
| C-C | N[C]=O + O=C1[CH]CC(S)CC1 | 333 |
| C-H | NC(=O)[C]1CC(S)CCC1=O + [H] (hydrogen atom) | 364 |
| S-H | NC(=O)C1CC([S])CCC1=O + [H] (hydrogen atom) | 367 |
| C-H | NC(=O)C1CC(S)C[CH]C1=O + [H] (hydrogen atom) | 381 |
| C-H | NC(=O)C1C[C](S)CCC1=O + [H] (hydrogen atom) | 388 |
| C-H | NC(=O)C1CC(S)[CH]CC1=O + [H] (hydrogen atom) | 408 |
| C-H | NC(=O)C1[CH]C(S)CCC1=O + [H] (hydrogen atom) | 410 |
| C-N | [NH2] (amino radical) + O=[C]C1CC(S)CCC1=O | 423 |
| N-H | [NH]C(=O)C1CC(S)CCC1=O + [H] (hydrogen atom) | 476 |

**NC(=O)C1CCC(=O)C(C(=O)O)C1**

| bond | radicals formed | bond dissociation enthalpy (kJ/mol) |
| --- | --- | --- |
| C-C | NC(=O)C1C[CH]C(=O)CC1 + O=[C]O | 357 |
| C-H | NC(=O)C1CCC(=O)[C](C(=O)O)C1 + [H] (hydrogen atom) | 362 |
| C-C | N[C]=O + O=C(O)C1C[CH]CCC1=O | 363 |
| C-H | NC(=O)C1C[CH]C(=O)C(C(=O)O)C1 + [H] (hydrogen atom) | 377 |
| C-H | NC(=O)[C]1CCC(=O)C(C(=O)O)C1 + [H] (hydrogen atom) | 393 |
| C-H | NC(=O)C1[CH]C(C(=O)O)C(=O)CC1 + [H] (hydrogen atom) | 408 |
| C-H | NC(=O)C1[CH]CC(=O)C(C(=O)O)C1 + [H] (hydrogen atom) | 414 |
| C-N | [NH2] (amino radical) + O=[C]C1CCC(=O)C(C(=O)O)C1 | 419 |
| C-O | NC(=O)C1CCC(=O)C([C]=O)C1 + [OH] (hydroxyl radical) | 460 |
| O-H | NC(=O)C1CCC(=O)C(C([O])=O)C1 + [H] (hydrogen atom) | 465 |
| N-H | [NH]C(=O)C1CCC(=O)C(C(=O)O)C1 + [H] (hydrogen atom) | 474 |